Distorted molecules, calculated positions (nm), relaxed positions (nm), forces (kJ/mol/nm, ±9) and work on the way back, half of force times distance (kJ/mol). Atoms in the order of the SMILES, hydrogens last

C/N=C(/N)Cc1ccc(Cl)cc1

atom x y z x0 y0 z0 Fx Fy Fz work
C1 0.2098 0.1533 -0.2651 0.2075 0.1521 -0.2647 -1667 -1360 1518 3.0
N2 0.0957 0.2149 -0.1924 0.0965 0.2119 -0.1931 793 -489 -399 1.2
C3 0.0312 0.1395 -0.1120 0.0323 0.1391 -0.1105 1352 -802 -1 0.9
N4 -0.0783 0.1884 -0.0504 -0.0805 0.1897 -0.0496 -1171 547 856 2.0
C5 0.0680 -0.0093 -0.0774 0.0662 -0.0059 -0.0795 -683 1095 -1066 3.6
C6 -0.0132 -0.0665 0.0349 -0.0098 -0.0674 0.0346 1675 99 616 2.7
C7 0.0402 -0.0624 0.1639 0.0401 -0.0612 0.1646 -494 -29 695 0.3
C8 -0.0318 -0.1185 0.2723 -0.0307 -0.1150 0.2715 728 614 -824 1.8
C9 -0.1538 -0.1781 0.2478 -0.1531 -0.1759 0.2475 318 266 -932 0.5
Cl10 -0.2417 -0.2397 0.3783 -0.2419 -0.2438 0.3797 -615 -469 700 1.5
C11 -0.2048 -0.1856 0.1169 -0.2052 -0.1836 0.1191 -121 -221 1679 1.7
C12 -0.1336 -0.1299 0.0159 -0.1331 -0.1291 0.0135 -480 96 -2070 2.4
H13 0.1742 0.0655 -0.3205 0.1769 0.0654 -0.3239 229 30 49 0.2
H14 0.2912 0.1221 -0.1991 0.2878 0.1198 -0.1977 -70 20 70 0.1
H15 0.2469 0.2206 -0.3335 0.2490 0.2258 -0.3329 743 1520 -1355 4.3
H16 -0.0886 0.2887 -0.0580 -0.0899 0.2894 -0.0597 36 -150 -112 0.0
H17 -0.1008 0.1527 0.0413 -0.1042 0.1533 0.0409 36 -49 -227 0.0
H18 0.0463 -0.0633 -0.1718 0.0490 -0.0634 -0.1708 333 21 491 0.7
H19 0.1760 -0.0112 -0.0577 0.1733 -0.0114 -0.0598 -390 -190 -32 0.6
H20 0.1346 -0.0102 0.1824 0.1357 -0.0140 0.1830 -310 -328 -60 0.4
H21 0.0077 -0.1130 0.3724 0.0084 -0.1105 0.3721 -11 -32 91 -0.1
H22 -0.2989 -0.2337 0.1019 -0.3005 -0.2314 0.1025 -362 -169 -179 0.0
H23 -0.1733 -0.1344 -0.0866 -0.1736 -0.1342 -0.0866 128 -21 492 0.0

Sum of the work: 27.9 kJ/mol. Energy above the relaxed shape: 27.6 kJ/mol

C=CCOC(=O)CCl

atom x y z x0 y0 z0 Fx Fy Fz work
C1 0.1594 -0.2176 0.0995 0.1594 -0.2176 0.0995 -6 9 27 0.0
C2 0.1217 -0.1179 0.0197 0.1217 -0.1179 0.0197 -65 -4 -84 0.0
C3 0.0964 0.0202 0.0701 0.0964 0.0202 0.0701 222 -1 -187 0.0
O4 -0.0415 0.0591 0.0497 -0.0415 0.0591 0.0497 -409 -508 2224 0.0
C5 -0.0791 0.0994 -0.0655 -0.0712 0.1001 -0.0746 5817 485 -6502 52.7
O6 0.0067 0.1074 -0.1653 0.0067 0.1074 -0.1653 -3599 -268 3915 0.0
C7 -0.2189 0.1328 -0.0797 -0.2189 0.1328 -0.0797 -1531 246 469 0.0
Cl8 -0.2649 0.2120 -0.2301 -0.2649 0.2120 -0.2301 188 -103 126 0.0
H9 0.1718 -0.2026 0.2059 0.1718 -0.2026 0.2059 -2 -5 23 0.0
H10 0.1795 -0.3163 0.0606 0.1795 -0.3163 0.0606 8 20 -3 0.0
H11 0.1097 -0.1334 -0.0867 0.1097 -0.1334 -0.0867 0 38 9 0.0
H12 0.1599 0.0928 0.0199 0.1599 0.0928 0.0199 -76 9 -44 0.0
H13 0.1109 0.0258 0.1776 0.1109 0.0258 0.1776 -83 1 11 0.0
H14 -0.2446 0.1974 0.0037 -0.2446 0.1974 0.0037 -285 40 3 0.0
H15 -0.2752 0.0402 -0.0703 -0.2752 0.0402 -0.0703 -181 42 15 0.0

Sum of the work: 52.7 kJ/mol. Energy above the relaxed shape: 56.7 kJ/mol

CN(C)[C@H]1C=C[C@H](CC(=O)O)C=C1

atom x y z x0 y0 z0 Fx Fy Fz work
C1 0.1529 0.2325 0.0864 0.1529 0.2325 0.0864 -34 7 -12 0.0
N2 0.2076 0.1039 0.1264 0.2076 0.1039 0.1264 -38 32 9 0.0
C3 0.2235 0.0978 0.2705 0.2235 0.0978 0.2705 46 -6 19 0.0
C4 0.1307 -0.0099 0.0736 0.1307 -0.0099 0.0736 18 -388 41 0.0
C5 -0.0154 -0.0074 0.1091 -0.0154 -0.0074 0.1091 23 284 768 0.0
C6 -0.1143 -0.0131 0.0198 -0.1143 -0.0131 0.0198 827 -1201 1847 0.0
C7 -0.0776 -0.0527 -0.1126 -0.0926 -0.0277 -0.1278 -4806 6125 -4619 147.7
C8 -0.1577 -0.1559 -0.1804 -0.1577 -0.1559 -0.1804 375 -2149 368 0.0
C9 -0.3079 -0.1531 -0.1731 -0.3079 -0.1531 -0.1731 -13 382 266 0.0
O10 -0.3758 -0.0562 -0.1513 -0.3758 -0.0562 -0.1513 22 -38 -5 0.0
O11 -0.3609 -0.2749 -0.1966 -0.3609 -0.2749 -0.1966 111 11 -27 0.0
C12 0.0530 -0.0266 -0.1637 0.0530 -0.0266 -0.1637 1905 -1226 677 0.0
C13 0.1517 -0.0194 -0.0745 0.1517 -0.0194 -0.0745 832 247 -80 0.0
H14 0.1390 0.2346 -0.0215 0.1390 0.2346 -0.0215 2 3 1 0.0
H15 0.2234 0.3108 0.1138 0.2234 0.3108 0.1138 2 0 2 0.0
H16 0.0563 0.2546 0.1340 0.0563 0.2546 0.1340 20 -1 -9 0.0
H17 0.1295 0.1113 0.3257 0.1295 0.1113 0.3257 -11 3 -1 0.0
H18 0.2668 0.0018 0.2986 0.2668 0.0018 0.2986 -9 5 -4 0.0
H19 0.2919 0.1766 0.3021 0.2919 0.1766 0.3021 -19 -18 -17 0.0
H20 0.1763 -0.0983 0.1197 0.1763 -0.0983 0.1197 43 17 40 0.0
H21 -0.0403 0.0013 0.2142 -0.0403 0.0013 0.2142 65 327 33 0.0
H22 -0.2174 -0.0086 0.0530 -0.2174 -0.0086 0.0530 24 -45 -336 0.0
H23 -0.1423 0.0558 -0.1784 -0.1423 0.0558 -0.1784 1227 -1927 1236 0.0
H24 -0.1316 -0.1718 -0.2853 -0.1316 -0.1718 -0.2853 140 173 109 0.0
H25 -0.1216 -0.2432 -0.1259 -0.1216 -0.2432 -0.1259 -489 -926 -383 0.0
H26 -0.4567 -0.2639 -0.1923 -0.4567 -0.2639 -0.1923 33 29 -23 0.0
H27 0.0770 -0.0331 -0.2692 0.0770 -0.0331 -0.2692 -324 -30 60 0.0
H28 0.2549 -0.0180 -0.1073 0.2549 -0.0180 -0.1073 27 311 39 0.0

Sum of the work: 147.7 kJ/mol. Energy above the relaxed shape: 185.1 kJ/mol